**Hydrolysis of the C(=O)-N bond with O by substituent, calculated (gas phase, 298.15 K, ±3 kJ/mol)**

| substituent | molecule | product | reaction enthalpy (kJ/mol) |
| --- | --- | --- | --- |
| cyclopropyl | CN(CC(C)(C)C)C(=O)CC1CC1 | CNCC(C)(C)C + O=C(O)CC1CC1 | 22.3 |
| H | CC(=O)N(C)CC(C)(C)C | CC(=O)O + CNCC(C)(C)C | 22.6 |
| isopropyl | CC(C)CC(=O)N(C)CC(C)(C)C | CC(C)CC(=O)O + CNCC(C)(C)C | 23.7 |
| methoxycarbonyl | COC(=O)CC(=O)N(C)CC(C)(C)C | CNCC(C)(C)C + COC(=O)CC(=O)O | 27.5 |
| methoxy | COCC(=O)N(C)CC(C)(C)C | CNCC(C)(C)C + COCC(=O)O | 28.2 |
| formyl | CN(CC(C)(C)C)C(=O)CC=O | CNCC(C)(C)C + O=CCC(=O)O | 31.1 |
| phenyl | CN(CC(C)(C)C)C(=O)Cc1ccccc1 | CNCC(C)(C)C + O=C(O)Cc1ccccc1 | 31.5 |
| methylthio | CSCC(=O)N(C)CC(C)(C)C | CNCC(C)(C)C + CSCC(=O)O | 33.5 |